Enthalpies of isomers, calculated (gas phase, 298.15 K):

C8H17N3O (±2 kJ/mol):

isomer: relative enthalpy (kJ/mol)
- CC(C)N1CCN(C(N)=O)CC1: 0.0
- CN(C)[C@H]1CCN(CN)C(=O)C1: 49.8
- NC[C@H](N)C(=O)NCC1CCC1: 67.8
- C=C(C)CNC(=O)[C@H](N)N(C)C: 79.6
- C=CC[C@H](N)C(=O)NCN(C)C: 90.5
- CN(C)[C@H](N)C(=O)NCC1CC1: 119.0
- CN(C)N1CC[C@H](CN)CC1=O: 120.1
- CCN1CCN(NC(C)=O)CC1: 122.7
- CN(C)CNC(=O)[C@H](N)C1CC1: 128.4
- CC(=O)N[C@H]1CCN(N(C)C)C1: 138.8
- CC(=O)NN1CC[C@H](N(C)C)C1: 151.0
- CC(=O)N1CCN(N(C)C)CC1: 153.1

C6H11NO2 (±0.8 kJ/mol):

- CC(C)[C@H]1N[C@@H]1C(=O)O: 0.0
- CC(C)[C@H]1N[C@H]1C(=O)O: 8.1